## Bonds broken and formed, calculated (gas phase, 298.15 K, bond dissociation enthalpies in kJ/mol, machine-learned potential, ±3 kJ/mol)

C#Cc1cccc(OCC(C)C)c1 + OO (hydrogen peroxide) → C#CO (hydroxyacetylene) + CC(C)COc1cccc(O)c1
Broken: C-C in C#Cc1cccc(OCC(C)C)c1 583.8, O-O in OO (hydrogen peroxide) 209.5
Formed: C-O in C#CO (hydroxyacetylene) 512.3, C-O in CC(C)COc1cccc(O)c1 466.3
ΔH = 793.3 - 978.6 = -185.3 kJ/mol